# Proton affinities (calculated, gas phase, 298.15 K, ±0.5 kcal/mol)

## C=C(C)C(C)CC=O

ion formed	atom	proton affinity (kcal/mol)
C=C(C)C(C)CC=[OH+]	O	197.5

## C=C(C)C(CC=O)C[Si](C)(C)C

ion formed	atom	proton affinity (kcal/mol)
C=C(C)C(CC=[OH+])C[Si](C)(C)C	O	195.2

## C=C(C)CC(CC=O)OC(F)(F)F

ion formed	atom	proton affinity (kcal/mol)
C=C(C)CC(CC=[OH+])OC(F)(F)F	O	191.0